Bonds broken and formed (calculated, isolated molecules, 298.15 K, bond dissociation enthalpies in kcal/mol, ±0.5 kcal/mol):

NNC1CSCN1 + chlorine, ClCl → NNC1NCSC1Cl + hydrogen chloride, Cl; broken C-H in NNC1CSCN1 90.5, Cl-Cl in chlorine, ClCl 57.8; formed C-Cl in NNC1NCSC1Cl 75.2, H-Cl in hydrogen chloride, Cl 103.0; ΔH 148.3 - 178.2 = -29.9 kcal/mol

C=CCOCOCc1cccs1 + chloromethane, CCl → C=CCOCOC + 2-chloromethylthiophene, ClCc1cccs1; broken O-C in C=CCOCOCc1cccs1 69.4, C-Cl in chloromethane, CCl 83.6; formed O-C in C=CCOCOC 83.0, C-Cl in 2-chloromethylthiophene, ClCc1cccs1 68.3; ΔH 153.0 - 151.3 = 1.7 kcal/mol

Cc1cccc(C(=O)CC(F)(F)F)c1 + chlorine, ClCl → Cc1cc(Cl)cc(C(=O)CC(F)(F)F)c1 + hydrogen chloride, Cl; broken C-H in Cc1cccc(C(=O)CC(F)(F)F)c1 113.0, Cl-Cl in chlorine, ClCl 57.8; formed C-Cl in Cc1cc(Cl)cc(C(=O)CC(F)(F)F)c1 96.6, H-Cl in hydrogen chloride, Cl 103.0; ΔH 170.8 - 199.6 = -28.8 kcal/mol

N#CC1=NNCC1 + chloromethane, CCl → methane, C + N#CC1=NNCC1Cl; broken H-C in N#CC1=NNCC1 82.2, C-Cl in chloromethane, CCl 83.6; formed H-C in methane, C 104.7, C-Cl in N#CC1=NNCC1Cl 64.1; ΔH 165.8 - 168.8 = -3.0 kcal/mol